**Isomers of C12H11NO2S (computed, gas phase, 298.15 K, machine-learned potential, ±1.1 kJ/mol)**

{"isomer": "CS/C=C/C(=O)OCc1ccc(C#N)cc1", "enthalpy_above_the_lowest_of_these_kj_per_mol": 0}
{"isomer": "CS/C=C\\C(=O)OCc1ccc(C#N)cc1", "enthalpy_above_the_lowest_of_these_kj_per_mol": 0}